## Computed proton affinities (gas phase, 298.15 K, ±1.9 kJ/mol)

### CC(=O)NC1COC1=O

| ion formed | atom | proton affinity (kJ/mol) |
| --- | --- | --- |
| CC(=[OH+])NC1COC1=O | O | 868 |

### CSCS(N)(=O)=O

| ion formed | atom | proton affinity (kJ/mol) |
| --- | --- | --- |
| C[SH+]CS(N)(=O)=O | S | 812 |
| CSCS(N)(=O)=[OH+] | O | 804 |

### CCC(C)C(=O)OC

| ion formed | atom | proton affinity (kJ/mol) |
| --- | --- | --- |
| CCC(C)C(=[OH+])OC | O | 841 |
| CCC(C)C(=O)[OH+]C | O | 764 |

### NC(=O)CN=CCCl

| ion formed | atom | proton affinity (kJ/mol) |
| --- | --- | --- |
| NC(=O)C[NH+]=CCCl | N | 921 |
| NC(=[OH+])CN=CCCl | O | 894 |

### CC(=O)OCSCCO

| ion formed | atom | proton affinity (kJ/mol) |
| --- | --- | --- |
| CC(=[OH+])OCSCCO | O | 879 |
| CC(=O)OC[SH+]CCO | S | 835 |
| CC(=O)[OH+]CSCCO | O | 833 |

### C#Cn1ccnn1

| ion formed | atom | proton affinity (kJ/mol) |
| --- | --- | --- |
| C#Cn1cc[nH+]n1 | N | 879 |
| C#Cn1ccn[nH+]1 | N | 835 |